Computed conformers (isolated molecules, atoms numbered as in the SMILES, hydrogens last, ±0.1 kcal/mol)

**CP(C)/C(=C/C(F)F)C1CC1**

conformer  shape                                                    ΔE (kcal/mol)
1          C1-P2-C4-C5 -124°; C4-C5-C6-F7 -132°; P2-C4-C9-C10 124°  0.00
2          C1-P2-C4-C5 -117°; C4-C5-C6-F7 -104°; P2-C4-C9-C10 97°   0.32
3          C1-P2-C4-C5 11°; C4-C5-C6-F7 103°; P2-C4-C9-C10 79°      1.01
4          C1-P2-C4-C5 146°; C4-C5-C6-F7 104°; P2-C4-C9-C10 77°     1.62
5          C1-P2-C4-C5 154°; C4-C5-C6-F7 86°; P2-C4-C9-C10 151°     4.48

**CP(C)/C(=C\C(F)F)C1CC1**

conformer  shape                                                    ΔE (kcal/mol)
1          C1-P2-C4-C5 -111°; C4-C5-C6-F7 111°; P2-C4-C9-C10 93°    0.00
2          C1-P2-C4-C5 114°; C4-C5-C6-F7 136°; P2-C4-C9-C10 87°     0.41
3          C1-P2-C4-C5 -102°; C4-C5-C6-F7 100°; P2-C4-C9-C10 -158°  0.44
4          C1-P2-C4-C5 30°; C4-C5-C6-F7 -101°; P2-C4-C9-C10 -157°   4.87

**CP(C)/C(=C/S)C1CC1**

conformer  shape                                                    ΔE (kcal/mol)
1          C1-P2-C4-C5 -117°; C4-C5-S6-H17 4°; P2-C4-C7-C8 105°     0.00
2          C1-P2-C4-C5 -119°; C4-C5-S6-H17 -178°; P2-C4-C7-C8 113°  0.19
3          C1-P2-C4-C5 121°; C4-C5-S6-H17 7°; P2-C4-C7-C8 -69°      1.23
4          C1-P2-C4-C5 -1°; C4-C5-S6-H17 14°; P2-C4-C7-C8 92°       1.62

**CP(C)/C(=C\S)C1CC1**

conformer  shape                                                   ΔE (kcal/mol)
1          C1-P2-C4-C5 -106°; C4-C5-S6-H17 -5°; P2-C4-C7-C8 159°   0.00
2          C1-P2-C4-C5 147°; C4-C5-S6-H17 -179°; P2-C4-C7-C8 160°  0.93
3          C1-P2-C4-C5 -39°; C4-C5-S6-H17 -169°; P2-C4-C7-C8 151°  4.29
4          C1-P2-C4-C5 63°; C4-C5-S6-H17 -7°; P2-C4-C7-C8 153°     6.18

**CP(C)/C(=C\[N+](=O)[O-])C1CC1**

conformer  shape                                                    ΔE (kcal/mol)
1          C1-P2-C4-C5 -173°; C4-C5-N6-O7 -175°; P2-C4-C9-C10 151°  0.00
2          C1-P2-C4-C5 -177°; C4-C5-N6-O7 166°; P2-C4-C9-C10 161°   0.29
3          C1-P2-C4-C5 89°; C4-C5-N6-O7 131°; P2-C4-C9-C10 160°     4.00

**CP(C)/C(=C/c1ccc(C#N)cc1)C1CC1**

conformer  shape                                                   ΔE (kcal/mol)
1          C1-P2-C4-C5 24°; C4-C5-C6-C7 -146°; P2-C4-C14-C15 -54°  0.00
2          C1-P2-C4-C5 147°; C4-C5-C6-C7 -38°; P2-C4-C14-C15 147°  1.08